**Calculated conformers of O=S(=O)(N[C@H]1CCCCN1)c1ccccc1 (gas phase, atoms numbered as in the SMILES, hydrogens last, machine-learned potential, ±0.4 kJ/mol)**

conformer: shape | energy above the lowest (kJ/mol)
- 1: O1-S2-N4-C5 -155°; S2-N4-C5-C6 -56°; O1-S2-C11-C12 -53°; N4 on C5 equatorial | 0.0
- 2: O1-S2-N4-C5 -30°; S2-N4-C5-C6 92°; O1-S2-C11-C12 -170°; N4 on C5 axial | 0.6
- 3: O1-S2-N4-C5 150°; S2-N4-C5-C6 68°; O1-S2-C11-C12 -130°; N4 on C5 axial | 1.6
- 4: O1-S2-N4-C5 -59°; S2-N4-C5-C6 72°; O1-S2-C11-C12 24°; N4 on C5 axial | 2.4
- 5: O1-S2-N4-C5 60°; S2-N4-C5-C6 -43°; O1-S2-C11-C12 173°; N4 on C5 equatorial | 4.6